Reaction enthalpies from bond strengths (calculated, isolated molecules, 298.15 K, bond dissociation enthalpies in kJ/mol, machine-learned potential, ±3 kJ/mol):

COC(CC(=O)O)=NCc1ccc(C#N)cc1 + ClCl → COC(CC(=O)O)=NCc1ccc(C#N)cc1Cl + Cl; broken C-H in COC(CC(=O)O)=NCc1ccc(C#N)cc1 473.6, Cl-Cl in ClCl 242.0; formed C-Cl in COC(CC(=O)O)=NCc1ccc(C#N)cc1Cl 406.5, H-Cl in Cl 431.1; ΔH 715.6 - 837.6 = -122.0 kJ/mol